**Bonds broken and formed (computed, isolated molecules, 298.15 K, bond dissociation enthalpies in kcal/mol, ±0.5 kcal/mol)**

C(Cc1ccccc1)=NCC1CC1 + N -> NCN=CCc1ccccc1 + C1CC1: ΔH 9.2 kcal/mol
  broken: C-C in C(Cc1ccccc1)=NCC1CC1 87.8, N-H in N 107.2
  formed: C-N in NCN=CCc1ccccc1 77.1, C-H in C1CC1 108.7

C=CC=NC + CCl -> C=CC(C)=NC + Cl: ΔH -8.5 kcal/mol
  broken: C-H in C=CC=NC 96.9, C-Cl in CCl 83.6
  formed: C-C in C=CC(C)=NC 86.0, H-Cl in Cl 103.0